## Interaction energies (calculated, isolated molecules, molecules kept rigid in the shapes that they have in contact, zero with the same shapes far apart, machine-learned potential, ±0.004 eV)

### N=C/C=C/Cl and methane (C), C···C

distance (Å)	interaction energy (eV)
3.05	-0.017
3.25	-0.050
3.45	-0.057
3.65	-0.054
3.85	-0.046
4.15	-0.034
4.45	-0.024
4.95	-0.013
5.45	-0.007
6.45	-0.003
7.45	-0.001
9.45	0.000

### [C-]#[N+]CBr and chloromethane (CCl), C···Cl

distance (Å)	interaction energy (eV)
3.21	-0.076
3.41	-0.151
3.61	-0.167
3.81	-0.157
4.01	-0.138
4.31	-0.108
4.61	-0.082
5.11	-0.053
5.61	-0.036
6.61	-0.018
7.61	-0.010
9.61	-0.004

### Brc1ccno1 and methanol (CO), C···O

distance (Å)	interaction energy (eV)
2.80	-0.062
3.00	-0.162
3.20	-0.183
3.40	-0.172
3.60	-0.149
3.90	-0.115
4.20	-0.086
4.70	-0.054
5.20	-0.035
6.20	-0.017
7.20	-0.009
9.20	-0.004

### bromide ([Br-]) and trimethylamine (CN(C)C), Br···H

distance (Å)	interaction energy (eV)
2.58	-0.243
2.78	-0.290
2.98	-0.302
3.18	-0.294
3.38	-0.276
3.68	-0.240
3.98	-0.203
4.48	-0.150
4.98	-0.111
5.98	-0.066
6.98	-0.041
8.98	-0.022

### ethylene oxide (C1CO1) and neopentane (CC(C)(C)C), O···C

distance (Å)	interaction energy (eV)
3.23	-0.055
3.43	-0.098
3.63	-0.108
3.83	-0.102
4.03	-0.090
4.33	-0.070
4.63	-0.052
5.13	-0.031
5.63	-0.018
6.63	-0.007
7.63	-0.003
9.63	-0.001

### COC(=N)CN and c1cnc[nH]1, H···N

distance (Å)	interaction energy (eV)
1.78	-0.183
1.98	-0.326
2.18	-0.359
2.38	-0.341
2.58	-0.302
2.88	-0.237
3.18	-0.180
3.68	-0.112
4.18	-0.070
5.18	-0.029
6.18	-0.014
8.18	-0.005